Conformers (computed, gas phase, atoms numbered as in the SMILES, hydrogens last, from a machine-learned potential, ±0.004 eV)

**COC(=O)c1nc2c(nc1CN[C@@H]1CCCCOC1)[C@@H](C)C2**

conformer: shape | relative energy (eV)
1: C1-O2-C3-O4 0°; O2-C3-C5-N6 -50°; N9-C10-C11-N12 125°; C10-C11-N12-C13 157°; C11-N12-C13-C14 -172° | 0.000
2: C1-O2-C3-O4 2°; O2-C3-C5-N6 37°; N9-C10-C11-N12 93°; C10-C11-N12-C13 -168°; C11-N12-C13-C14 -67°; hydrogen bond N12-H···O4 2.25 Å | 0.024
3: C1-O2-C3-O4 -1°; O2-C3-C5-N6 129°; N9-C10-C11-N12 36°; C10-C11-N12-C13 68°; C11-N12-C13-C14 -149° | 0.056
4: C1-O2-C3-O4 0°; O2-C3-C5-N6 9°; N9-C10-C11-N12 -113°; C10-C11-N12-C13 148°; C11-N12-C13-C14 -174°; hydrogen bond N12-H···O4 2.18 Å | 0.061
5: C1-O2-C3-O4 2°; O2-C3-C5-N6 30°; N9-C10-C11-N12 -27°; C10-C11-N12-C13 164°; C11-N12-C13-C14 -160° | 0.120

**COC(=O)c1nc2c(nc1CN[C@@H]1CCCCOC1)[C@H](C)C2**

1: C1-O2-C3-O4 -1°; O2-C3-C5-N6 52°; N9-C10-C11-N12 -125°; C10-C11-N12-C13 -159°; C11-N12-C13-C14 -54° | 0.000
2: C1-O2-C3-O4 -2°; O2-C3-C5-N6 -33°; N9-C10-C11-N12 -97°; C10-C11-N12-C13 54°; C11-N12-C13-C14 -173°; hydrogen bond N12-H···O4 2.20 Å | 0.027
3: C1-O2-C3-O4 4°; O2-C3-C5-N6 -60°; N9-C10-C11-N12 125°; C10-C11-N12-C13 -68°; C11-N12-C13-C14 -57° | 0.028
4: C1-O2-C3-O4 0°; O2-C3-C5-N6 53°; N9-C10-C11-N12 -117°; C10-C11-N12-C13 -174°; C11-N12-C13-C14 81° | 0.081
5: C1-O2-C3-O4 1°; O2-C3-C5-N6 -51°; N9-C10-C11-N12 116°; C10-C11-N12-C13 176°; C11-N12-C13-C14 46° | 0.090

**COC(=O)c1nc2c(o1)CC[C@@H](/C=C/CO)O2**

1: C1-O2-C3-O4 0°; O2-C3-C5-N6 -1°; C11-C12-C13-C14 114°; C13-C14-C15-O16 -6°; C14-C15-O16-H30 -67° | 0.000
2: C1-O2-C3-O4 0°; O2-C3-C5-N6 0°; C11-C12-C13-C14 130°; C13-C14-C15-O16 6°; C14-C15-O16-H30 67° | 0.003
3: C1-O2-C3-O4 0°; O2-C3-C5-N6 -1°; C11-C12-C13-C14 -114°; C13-C14-C15-O16 122°; C14-C15-O16-H30 -56° | 0.008
4: C1-O2-C3-O4 0°; O2-C3-C5-N6 0°; C11-C12-C13-C14 129°; C13-C14-C15-O16 121°; C14-C15-O16-H30 -54° | 0.014
5: C1-O2-C3-O4 0°; O2-C3-C5-N6 1°; C11-C12-C13-C14 119°; C13-C14-C15-O16 122°; C14-C15-O16-H30 -54° | 0.015

**COC(=O)c1nc2c(o1)CC[C@@H](/C=C\CO)O2**

1: C1-O2-C3-O4 1°; O2-C3-C5-N6 4°; C11-C12-C13-C14 -168°; C13-C14-C15-O16 -1°; C14-C15-O16-H30 -57° | 0.000
2: C1-O2-C3-O4 0°; O2-C3-C5-N6 1°; C11-C12-C13-C14 88°; C13-C14-C15-O16 90°; C14-C15-O16-H30 -68° | 0.025
3: C1-O2-C3-O4 0°; O2-C3-C5-N6 -179°; C11-C12-C13-C14 -178°; C13-C14-C15-O16 9°; C14-C15-O16-H30 -64° | 0.038
4: C1-O2-C3-O4 0°; O2-C3-C5-N6 1°; C11-C12-C13-C14 -104°; C13-C14-C15-O16 63°; C14-C15-O16-H30 62° | 0.046
5: C1-O2-C3-O4 0°; O2-C3-C5-N6 0°; C11-C12-C13-C14 -90°; C13-C14-C15-O16 16°; C14-C15-O16-H30 -177° | 0.056

**COC(=O)c1nc2ccccc2n1COc1ncccn1**

1: C1-O2-C3-O4 -1°; O2-C3-C5-N6 -33°; C12-N13-C14-O15 58°; N13-C14-O15-C16 70°; C14-O15-C16-N17 -176° | 0.000
2: C1-O2-C3-O4 -4°; O2-C3-C5-N6 140°; C12-N13-C14-O15 65°; N13-C14-O15-C16 71°; C14-O15-C16-N17 4° | 0.047
3: C1-O2-C3-O4 -1°; O2-C3-C5-N6 -23°; C12-N13-C14-O15 110°; N13-C14-O15-C16 -78°; C14-O15-C16-N17 174° | 0.066
4: C1-O2-C3-O4 0°; O2-C3-C5-N6 4°; C12-N13-C14-O15 -93°; N13-C14-O15-C16 -175°; C14-O15-C16-N17 174° | 0.083

**COC(=O)c1nc2nc(NO)cnc2nc1[C@@H](C)c1nnc[nH]1**

1: C1-O2-C3-O4 -1°; O2-C3-C5-N6 -44°; N8-C9-N10-O11 -150°; C9-N10-O11-H28 -126°; N15-C16-C17-C18 -78°; hydrogen bond N23-H···N15 2.24 Å | 0.000
2: C1-O2-C3-O4 -2°; O2-C3-C5-N6 -44°; N8-C9-N10-O11 -12°; C9-N10-O11-H28 7°; N15-C16-C17-C18 -78°; hydrogen bond O11-H···N8 1.94 Å; hydrogen bond N23-H···N15 2.24 Å | 0.007
3: C1-O2-C3-O4 3°; O2-C3-C5-N6 53°; N8-C9-N10-O11 149°; C9-N10-O11-H28 126°; N15-C16-C17-C18 -41°; hydrogen bond N23-H···O4 1.98 Å | 0.036
4: C1-O2-C3-O4 2°; O2-C3-C5-N6 43°; N8-C9-N10-O11 -13°; C9-N10-O11-H28 7°; N15-C16-C17-C18 -83°; hydrogen bond O11-H···N8 1.95 Å; hydrogen bond N23-H···N15 2.18 Å | 0.072
5: C1-O2-C3-O4 -5°; O2-C3-C5-N6 45°; N8-C9-N10-O11 -13°; C9-N10-O11-H28 6°; N15-C16-C17-C18 90°; hydrogen bond O11-H···N8 1.94 Å | 0.092